## Reaction energies, computed (gas phase, 298.15 K, machine-learned potential, ±3 kJ/mol)

reaction	type	ΔH (kJ/mol)
N#Cc1onc(F)c1Cl + Cl → N#Cc1cc(F)no1 + ClCl	reverse of the chlorination of the aromatic ring	91.7